# Bonds broken and formed (calculated, gas phase, 298.15 K, bond dissociation enthalpies in kcal/mol, ±0.5 kcal/mol)

C#CCC(C)(C)C(N)=O + chloromethane, CCl -> methane, C + C#CC(Cl)C(C)(C)C(N)=O
Broken: H-C in C#CCC(C)(C)C(N)=O 88.6, C-Cl in chloromethane, CCl 83.6
Formed: H-C in methane, C 104.7, C-Cl in C#CC(Cl)C(C)(C)C(N)=O 70.4
ΔH = 172.2 - 175.1 = -2.9 kcal/mol